Reaction enthalpies from bond strengths (calculated, gas phase, 298.15 K, bond dissociation enthalpies in kcal/mol, ±0.4 kcal/mol):

CC1=CC1 + CCl (chloromethane) → CCC1=CC1 + Cl (hydrogen chloride): ΔH -7.4 kcal/mol
  broken: C-H in CC1=CC1 86.4, C-Cl in CCl (chloromethane) 83.6
  formed: C-C in CCC1=CC1 74.4, H-Cl in Cl (hydrogen chloride) 103.0